**Tautomers (computed, isolated molecules, 298.15 K, from a machine-learned potential, ±0.4 kcal/mol)**

tautomer A              tautomer B              ΔH (A to B) (kcal/mol)  ΔG (A to B) (kcal/mol)  B at equilibrium (%)
CP(C)C1CCC(=O)N1        CP(C)C1CCC(O)=N1        10.3                    10.4                    <1
CP(C)C1CCC(=O)N1        CP(C)C1CC=C(O)N1        26.3                    26.4                    <1
CS(=O)(=O)C1CCC(=O)N1   CS(=O)(=O)C1CCC(O)=N1   8.5                     8.7                     <1
CS(=O)(=O)C1CCC(=O)N1   CS(=O)(=O)C1CC=C(O)N1   24.8                    25.0                    <1
CS(=O)C1CCC(=O)N1       CS(=O)C1CCC(O)=N1       8.9                     9.0                     <1
CS(=O)C1CCC(=O)N1       CS(=O)C1CC=C(O)N1       24.4                    24.2                    <1
Cc1ccc(C2CCC(=O)N2)cc1  Cc1ccc(C2CCC(O)=N2)cc1  12.1                    12.2                    <1
Cc1ccc(C2CCC(=O)N2)cc1  Cc1ccc(C2CC=C(O)N2)cc1  27.0                    27.0                    <1